# Computed electron affinities of radicals (isolated molecules, 298.15 K, from a machine-learned potential, ±2 kJ/mol)

| radical | anion | electron affinity (kJ/mol) |
| --- | --- | --- |
| NCC[N]S(=O)(=O)c1cccc(S)c1 | NCC[N-]S(=O)(=O)c1cccc(S)c1 | 326 |
| NCCNS(=O)(=O)c1cccc([S])c1 | NCCNS(=O)(=O)c1cccc([S-])c1 | 290 |